Electron affinities of radicals (calculated, isolated molecules, 298.15 K, ±0.02 eV)

| radical | anion | electron affinity (eV) |
| --- | --- | --- |
| C#Cc1nc([O])co1 | C#Cc1nc([O-])co1 | 2.341 |
| [C]#Cc1nc(O)co1 | [C-]#Cc1nc(O)co1 | 3.559 |